A relaxed molecule, calculated positions (Å). Atoms in the order of the SMILES, hydrogens last

# CC(=O)C/C=C\[C@H]1C[C@@H]1c1ccc(Cl)cc1

atom x y z
C1 1.654 -1.633 0.709
C2 3.020 -1.010 0.837
O3 4.028 -1.673 0.937
C4 3.075 0.511 0.810
C5 2.953 0.990 -0.611
C6 1.830 1.404 -1.205
C7 0.500 1.489 -0.579
C8 -0.583 2.312 -1.212
C9 -0.675 0.815 -1.280
C10 -1.658 0.048 -0.480
C11 -2.106 -1.190 -0.942
C12 -2.996 -1.958 -0.202
C13 -3.446 -1.483 1.021
Cl14 -4.553 -2.431 1.954
C15 -3.019 -0.253 1.506
C16 -2.131 0.503 0.753
H17 1.744 -2.709 0.605
H18 1.065 -1.400 1.599
H19 1.122 -1.211 -0.142
H20 2.270 0.912 1.426
H21 4.031 0.814 1.232
H22 3.860 0.942 -1.202
H23 1.875 1.684 -2.253
H24 0.464 1.409 0.500
H25 -1.277 2.825 -0.561
H26 -0.338 2.835 -2.124
H27 -0.438 0.373 -2.240
H28 -1.750 -1.562 -1.894
H29 -3.338 -2.916 -0.567
H30 -3.379 0.103 2.459
H31 -1.806 1.460 1.143

Double bonds: C2=O3, C5=C6
Aromatic bonds: C10:C11, C10:C16, C11:C12, C12:C13, C13:C15, C15:C16